Conformers, calculated (isolated molecules, atoms numbered as in the SMILES, hydrogens last, from a machine-learned potential, ±0.1 kcal/mol)

C=CO[C@H](/C=C/CF)P(C)C:

{"conformer": "1", "shape": "C1-C2-O3-C4 7°; C2-O3-C4-C5 -81°; O3-C4-C5-C6 -10°; C5-C6-C7-F8 -120°; O3-C4-P9-C10 -53°", "delta_e_kcal_per_mol": 0.00}
{"conformer": "2", "shape": "C1-C2-O3-C4 179°; C2-O3-C4-C5 -77°; O3-C4-C5-C6 -9°; C5-C6-C7-F8 -120°; O3-C4-P9-C10 50°", "delta_e_kcal_per_mol": 0.81}
{"conformer": "3", "shape": "C1-C2-O3-C4 6°; C2-O3-C4-C5 -81°; O3-C4-C5-C6 -14°; C5-C6-C7-F8 2°; O3-C4-P9-C10 171°", "delta_e_kcal_per_mol": 1.47}
{"conformer": "4", "shape": "C1-C2-O3-C4 1°; C2-O3-C4-C5 -77°; O3-C4-C5-C6 140°; C5-C6-C7-F8 0°; O3-C4-P9-C10 -167°", "delta_e_kcal_per_mol": 1.55}
{"conformer": "5", "shape": "C1-C2-O3-C4 -5°; C2-O3-C4-C5 -130°; O3-C4-C5-C6 -4°; C5-C6-C7-F8 -122°; O3-C4-P9-C10 -50°", "delta_e_kcal_per_mol": 1.77}

C=CO[C@H](/C=C\CF)P(C)C:

{"conformer": "1", "shape": "C1-C2-O3-C4 3°; C2-O3-C4-C5 -75°; O3-C4-C5-C6 163°; C5-C6-C7-F8 -131°; O3-C4-P9-C10 54°", "delta_e_kcal_per_mol": 0.00}
{"conformer": "2", "shape": "C1-C2-O3-C4 7°; C2-O3-C4-C5 -80°; O3-C4-C5-C6 -19°; C5-C6-C7-F8 -166°; O3-C4-P9-C10 -51°", "delta_e_kcal_per_mol": 0.25}
{"conformer": "3", "shape": "C1-C2-O3-C4 2°; C2-O3-C4-C5 -76°; O3-C4-C5-C6 167°; C5-C6-C7-F8 -35°; O3-C4-P9-C10 49°", "delta_e_kcal_per_mol": 0.88}
{"conformer": "4", "shape": "C1-C2-O3-C4 5°; C2-O3-C4-C5 -75°; O3-C4-C5-C6 -24°; C5-C6-C7-F8 137°; O3-C4-P9-C10 52°", "delta_e_kcal_per_mol": 1.25}
{"conformer": "5", "shape": "C1-C2-O3-C4 175°; C2-O3-C4-C5 -83°; O3-C4-C5-C6 -19°; C5-C6-C7-F8 -169°; O3-C4-P9-C10 50°", "delta_e_kcal_per_mol": 1.39}

CSC[C@H](O)CCl:

{"conformer": "1", "shape": "C1-S2-C3-C4 -74°; S2-C3-C4-O5 -56°; C3-C4-O5-H14 44°; C3-C4-C6-Cl7 -68°", "delta_e_kcal_per_mol": 0.00}
{"conformer": "2", "shape": "C1-S2-C3-C4 96°; S2-C3-C4-O5 56°; C3-C4-O5-H14 -50°; C3-C4-C6-Cl7 -61°", "delta_e_kcal_per_mol": 0.44}
{"conformer": "3", "shape": "C1-S2-C3-C4 74°; S2-C3-C4-O5 -171°; C3-C4-O5-H14 -74°; C3-C4-C6-Cl7 66°", "delta_e_kcal_per_mol": 0.69}
{"conformer": "4", "shape": "C1-S2-C3-C4 -81°; S2-C3-C4-O5 66°; C3-C4-O5-H14 -177°; C3-C4-C6-Cl7 -178°", "delta_e_kcal_per_mol": 0.87}
{"conformer": "5", "shape": "C1-S2-C3-C4 -102°; S2-C3-C4-O5 52°; C3-C4-O5-H14 -53°; C3-C4-C6-Cl7 -64°", "delta_e_kcal_per_mol": 1.13}

OC(O)(CCl)c1ccccc1:

{"conformer": "1", "shape": "H12-O1-C2-O3 -66°; O1-C2-O3-H13 -57°; O1-C2-C4-Cl5 -54°; O1-C2-C6-C7 159°", "delta_e_kcal_per_mol": 0.00}
{"conformer": "2", "shape": "H12-O1-C2-O3 -72°; O1-C2-O3-H13 73°; O1-C2-C4-Cl5 -62°; O1-C2-C6-C7 -30°", "delta_e_kcal_per_mol": 0.92}
{"conformer": "3", "shape": "H12-O1-C2-O3 71°; O1-C2-O3-H13 49°; O1-C2-C4-Cl5 63°; O1-C2-C6-C7 151°", "delta_e_kcal_per_mol": 2.54}
{"conformer": "4", "shape": "H12-O1-C2-O3 -76°; O1-C2-O3-H13 82°; O1-C2-C4-Cl5 -179°; O1-C2-C6-C7 -151°", "delta_e_kcal_per_mol": 4.01}
{"conformer": "5", "shape": "H12-O1-C2-O3 -72°; O1-C2-O3-H13 75°; O1-C2-C4-Cl5 60°; O1-C2-C6-C7 28°", "delta_e_kcal_per_mol": 5.35}

CC(=O)Oc1nc(S(C)(=O)=O)c[nH]1:

{"conformer": "1", "shape": "C1-C2-O4-C5 -180°; C2-O4-C5-N6 180°; N6-C7-S8-C9 59°; hydrogen bond N13-H···O3 2.02 Å", "delta_e_kcal_per_mol": 0.00}
{"conformer": "2", "shape": "C1-C2-O4-C5 12°; C2-O4-C5-N6 48°; N6-C7-S8-C9 62°", "delta_e_kcal_per_mol": 4.36}

C=CC/C(=N/C)c1ccc(N)cc1:

{"conformer": "1", "shape": "C1-C2-C3-C4 -113°; C2-C3-C4-N5 -107°; C3-C4-C7-C8 -120°; C9-C10-N11-H24 157°", "delta_e_kcal_per_mol": 0.00}
{"conformer": "2", "shape": "C1-C2-C3-C4 -111°; C2-C3-C4-N5 -107°; C3-C4-C7-C8 -119°; C9-C10-N11-H24 -26°", "delta_e_kcal_per_mol": 0.04}
{"conformer": "3", "shape": "C1-C2-C3-C4 -117°; C2-C3-C4-N5 117°; C3-C4-C7-C8 -57°; C9-C10-N11-H24 26°", "delta_e_kcal_per_mol": 0.12}